Calculated positions (Å) and forces (eV/Å, ±0.009), distorted molecules. Atoms in the order of the SMILES, hydrogens last

## CC[C@H](CC=O)c1ccccc1

Energy above the relaxed shape: 2.10 eV

atom x y z Fx Fy Fz
C1 0.52 -2.22 1.13 4.04 -1.59 -1.39
C2 0.82 -0.80 1.45 0.49 0.13 2.98
C3 0.89 0.10 0.29 1.39 0.78 -2.27
C4 1.35 1.55 0.68 -0.87 -2.87 0.71
C5 2.78 1.61 1.08 1.49 -0.51 -1.58
O6 3.62 0.72 0.91 -1.62 1.68 0.79
C7 -0.42 0.13 -0.46 1.37 -1.21 -4.12
C8 -1.56 0.64 -0.02 1.43 0.59 4.77
C9 -2.73 0.62 -0.67 -5.78 1.64 0.62
C10 -2.87 0.20 -1.91 2.90 -1.71 -3.00
C11 -1.59 -0.27 -2.53 -8.13 -0.55 -4.94
C12 -0.52 -0.37 -1.89 7.36 0.74 5.44
H13 0.57 -2.94 1.94 -0.15 0.21 0.48
H14 1.37 -2.63 0.38 -1.65 0.91 1.45
H15 -0.34 -2.35 0.60 -2.33 -0.24 -1.14
H16 1.78 -0.74 2.02 -0.47 -0.13 -0.47
H17 0.07 -0.43 2.20 0.32 -0.09 -0.73
H18 1.73 -0.28 -0.45 -1.61 0.50 1.36
H19 1.13 2.19 -0.12 0.20 1.03 -1.09
H20 0.70 1.89 1.48 -0.08 0.27 0.54
H21 3.06 2.66 1.30 0.55 -0.29 0.55
H22 -1.67 0.94 1.03 0.53 0.15 -0.42
H23 -3.67 1.00 -0.13 1.63 -0.61 -0.71
H24 -3.77 0.11 -2.48 -0.37 0.20 -0.01
H25 -1.67 -0.71 -3.60 0.19 1.00 1.72
H26 0.44 -0.68 -2.38 -0.85 -0.03 0.47

## C=CC[C@H](C=C)OC(=O)CSC

Energy above the relaxed shape: 6.11 eV

atom x y z Fx Fy Fz
C1 -3.16 -0.55 0.84 5.70 5.56 3.20
C2 -1.82 -0.10 0.56 -5.95 -1.10 0.08
C3 -1.13 -0.66 -0.57 -3.94 -0.83 -5.06
C4 0.02 -1.35 -0.18 7.92 -2.25 -3.01
C5 0.02 -2.60 0.69 -3.81 5.92 4.71
C6 0.31 -3.84 0.51 -1.22 2.65 1.08
O7 0.90 -0.30 0.41 0.02 -1.19 4.13
C8 1.65 0.63 -0.31 -5.57 -7.12 9.64
O9 1.52 0.50 -1.37 0.42 -0.05 -17.59
C10 2.14 1.59 0.42 5.97 3.80 7.70
S11 1.18 2.93 0.82 -2.79 2.66 -1.40
C12 0.85 3.56 -1.01 -2.19 -1.84 2.37
H13 -3.63 -0.09 1.73 0.04 -0.39 -0.82
H14 -3.62 -1.29 0.37 -1.72 -3.27 -2.17
H15 -1.39 0.78 0.94 0.22 0.73 1.20
H16 -1.88 -1.48 -1.09 1.63 1.77 1.06
H17 -0.89 0.09 -1.46 -0.41 -1.31 2.06
H18 0.68 -1.70 -1.13 -1.67 0.78 1.50
H19 -0.49 -2.17 1.75 1.33 -1.82 -2.40
H20 0.26 -4.48 1.27 -0.41 -2.86 2.93
H21 0.83 -4.00 -0.27 3.02 -1.95 -5.33
H22 2.95 2.00 -0.10 1.76 0.48 -0.84
H23 2.57 1.28 1.50 -0.93 0.20 -2.57
H24 0.10 4.32 -0.91 -0.19 0.57 0.31
H25 0.34 2.76 -1.59 1.16 0.50 0.32
H26 1.75 3.97 -1.30 1.61 0.35 -1.11